**Bond strengths (computed, isolated molecules, 298.15 K, some bonds left out, ±3 kJ/mol)**

**CC(=O)N(B(O)O)C1(P(C)C)NCCC2(S(C)(=O)=O)CNCNC12**

bond: radicals formed, bond dissociation enthalpy (kJ/mol)
C-P: CC(=O)N(B(O)O)[C]1NCCC2(S(C)(=O)=O)CNCNC12 + C[P]C, 221.7
C-S: CC(=O)N(B(O)O)C1(P(C)C)NCC[C]2CNCNC21 + C[S](=O)=O, 288.4
C-S: CC(=O)N(B(O)O)C1(P(C)C)NCCC2([S](=O)=O)CNCNC12 + [CH3], 298.4
C-P: C[P]C1(N(B(O)O)C(C)=O)NCCC2(S(C)(=O)=O)CNCNC12 + [CH3], 304.0
C-N: CC(=O)[N]B(O)O + CP(C)[C]1NCCC2(S(C)(=O)=O)CNCNC12, 306.0
C-N: C[C]=O + CP(C)C1([N]B(O)O)NCCC2(S(C)(=O)=O)CNCNC12, 352.0
C-H: CC(=O)N(B(O)O)C1(P(C)C)NCCC2(S(C)(=O)=O)CNCN[C]12 + [H], 352.3
C-C: [CH3] + CP(C)C1(N([C]=O)B(O)O)NCCC2(S(C)(=O)=O)CNCNC12, 357.3
C-H: CC(=O)N(B(O)O)C1(P(C)C)N[CH]CC2(S(C)(=O)=O)CNCNC12 + [H], 375.0
C-H: CC(=O)N(B(O)O)C1(P(C)C)NCCC2(S(C)(=O)=O)[CH]NCNC12 + [H], 389.3
C-H: [CH2]P(C)C1(N(B(O)O)C(C)=O)NCCC2(S(C)(=O)=O)CNCNC12 + [H], 398.2
N-H: CC(=O)N(B(O)O)C1(P(C)C)[N]CCC2(S(C)(=O)=O)CNCNC12 + [H], 406.6
N-H: CC(=O)N(B(O)O)C1(P(C)C)NCCC2(S(C)(=O)=O)CNC[N]C12 + [H], 408.6
C-H: CC(=O)N(B(O)O)C1(P(C)C)NC[CH]C2(S(C)(=O)=O)CNCNC12 + [H], 409.4
C-H: CC(=O)N(B(O)O)C1(P(C)C)NCCC2(S(C)(=O)=O)CN[CH]NC12 + [H], 414.1
N-H: CC(=O)N(B(O)O)C1(P(C)C)NCCC2(S(C)(=O)=O)C[N]CNC12 + [H], 414.2
C-H: [CH2]C(=O)N(B(O)O)C1(P(C)C)NCCC2(S(C)(=O)=O)CNCNC12 + [H], 414.2
C-H: [CH2]S(=O)(=O)C12CCNC(N(B(O)O)C(C)=O)(P(C)C)C1NCNC2 + [H], 440.7
O-H: CC(=O)N(B([O])O)C1(P(C)C)NCCC2(S(C)(=O)=O)CNCNC12 + [H], 458.0
B-N: CC(=O)[N]C1(P(C)C)NCCC2(S(C)(=O)=O)CNCNC12 + O[B]O, 474.2
B-O: CC(=O)N([B]O)C1(P(C)C)NCCC2(S(C)(=O)=O)CNCNC12 + [OH], 630.3

**CC(=O)N(C#N)c1ncc(C(C)CC(=O)OCP(C)C)[nH]1**

C-N: C[C]=O + CC(CC(=O)OCP(C)C)c1cnc([N]C#N)[nH]1, 278.0
C-C: C[CH]c1cnc(N(C#N)C(C)=O)[nH]1 + [CH2]C(=O)OCP(C)C, 314.2
C-P: C[P]COC(=O)CC(C)c1cnc(N(C#N)C(C)=O)[nH]1 + [CH3], 318.2
C-C: CC(=O)N(C#N)c1ncc([CH]CC(=O)OCP(C)C)[nH]1 + [CH3], 337.3
C-O: CC(=O)N(C#N)c1ncc(C(C)CC([O])=O)[nH]1 + [CH2]P(C)C, 357.1
C-H: C[C](CC(=O)OCP(C)C)c1cnc(N(C#N)C(C)=O)[nH]1 + [H], 362.5
N-H: CC(=O)N(C#N)C1=NC=C(C(C)CC(=O)OCP(C)C)[N]1 + [H], 387.0
C-C: [CH3] + CC(CC(=O)OCP(C)C)c1cnc(N([C]=O)C#N)[nH]1, 391.0
C-N: CC(=O)[N]c1ncc(C(C)CC(=O)OCP(C)C)[nH]1 + [C]#N, 391.2
C-O: CC(=O)N(C#N)c1ncc(C(C)C[C]=O)[nH]1 + CP(C)C[O], 396.5
C-H: CC(=O)N(C#N)c1ncc(C(C)CC(=O)O[CH]P(C)C)[nH]1 + [H], 402.2
C-C: [CH2]C(C)c1cnc(N(C#N)C(C)=O)[nH]1 + CP(C)CO[C]=O, 404.1
C-H: CC(=O)N(C#N)c1ncc(C(C)[CH]C(=O)OCP(C)C)[nH]1 + [H], 406.5
C-H: [CH2]C(=O)N(C#N)c1ncc(C(C)CC(=O)OCP(C)C)[nH]1 + [H], 409.9
C-H: [CH2]P(C)COC(=O)CC(C)c1cnc(N(C#N)C(C)=O)[nH]1 + [H], 411.6
C-H: [CH2]C(CC(=O)OCP(C)C)c1cnc(N(C#N)C(C)=O)[nH]1 + [H], 428.3
C-N: CC(=O)[N]C#N + CC(CC(=O)OCP(C)C)c1cn[c][nH]1, 438.9
C-C: CC(=O)N(C#N)c1nc[c][nH]1 + C[CH]CC(=O)OCP(C)C, 480.1
C-H: CC(=O)N(C#N)c1n[c]c(C(C)CC(=O)OCP(C)C)[nH]1 + [H], 494.5